Calculated positions (Å), relaxed molecules. Atoms in the order of the SMILES, hydrogens last

CC#CN[C@H](C(=O)O)C(C)C:

Bonds of each atom but hydrogen, with their lengths:
C1: C2 1.460, H12 1.088, H13 1.089, H14 1.087
C2: C1 1.460, C3 1.208
C3: C2 1.208, N4 1.360
N4: C3 1.360, C5 1.457, H15 1.011
C5: N4 1.457, C6 1.516, C9 1.539, H16 1.090
C6: C5 1.516, O7 1.202, O8 1.346
O7: C6 1.202
O8: C6 1.346, H17 0.965
C9: C5 1.539, C10 1.522, C11 1.525, H18 1.093
C10: C9 1.522, H19 1.091, H20 1.088, H21 1.090
C11: C9 1.525, H22 1.091, H23 1.088, H24 1.090

C5 [C@H]: H16, C6, C9 anticlockwise seen from N4

atom  x (Å)   y (Å)   z (Å)
C1    1.681   2.574   -3.157
C2    0.983   1.958   -2.032
C3    0.407   1.469   -1.090
N4    -0.173  0.898   0.000
C5    -0.265  -0.556  -0.025
C6    -1.582  -0.994  -0.635
O7    -2.548  -0.291  -0.769
O8    -1.568  -2.296  -0.975
C9    -0.108  -1.161  1.381
C10   1.296   -0.896  1.906
C11   -1.162  -0.626  2.345
H12   1.375   2.134   -4.104
H13   1.462   3.640   -3.197
H14   2.758   2.460   -3.059
H15   -1.076  1.309   0.196
H16   0.540   -0.933  -0.655
H17   -2.448  -2.499  -1.316
H18   -0.248  -2.239  1.270
H19   2.051   -1.319  1.242
H20   1.473   0.175   1.986
H21   1.422   -1.343  2.892
H22   -1.037  0.448   2.488
H23   -1.056  -1.103  3.317
H24   -2.176  -0.808  1.990

OB(O)[C@H](F)COc1ccccc1:

Bonds of each atom but hydrogen, with their lengths:
O1: B2 1.353, H14 0.960
B2: O1 1.353, O3 1.357, C4 1.591
O3: B2 1.357, H15 0.959
C4: B2 1.591, F5 1.408, C6 1.503, H16 1.092
F5: C4 1.408
C6: C4 1.503, O7 1.416, H17 1.094, H18 1.093
O7: C6 1.416, C8 1.363
C8: O7 1.363, C9 1.391, C13 1.396
C9: C8 1.391, C10 1.394, H19 1.079
C10: C9 1.394, C11 1.386, H20 1.080
C11: C10 1.386, C12 1.395, H21 1.080
C12: C11 1.395, C13 1.384, H22 1.081
C13: C8 1.396, C12 1.384, H23 1.080

C4 [C@H]: H16, F5, C6 anticlockwise seen from B2

atom  x (Å)   y (Å)   z (Å)
O1    -1.107  -0.485  -3.671
B2    0.105   -0.329  -3.090
O3    0.847   0.789   -3.292
C4    0.726   -1.466  -2.167
F5    -0.157  -2.562  -2.152
C6    0.945   -0.996  -0.756
O7    -0.242  -0.341  -0.346
C8    -0.271  0.182   0.912
C9    0.794   0.132   1.805
C10   0.652   0.705   3.068
C11   -0.531  1.323   3.442
C12   -1.592  1.366   2.537
C13   -1.467  0.800   1.280
H14   -1.505  -1.321  -3.417
H15   0.398   1.431   -3.845
H16   1.677   -1.833  -2.560
H17   1.790   -0.301  -0.742
H18   1.160   -1.843  -0.099
H19   1.726   -0.342  1.537
H20   1.482   0.664   3.758
H21   -0.631  1.765   4.422
H22   -2.521  1.844   2.814
H23   -2.278  0.823   0.567

CC(=O)O[C@H]1O[C@H]1Oc1ccccc1:

Bonds of each atom but hydrogen, with their lengths:
C1: C2 1.496, H15 1.084, H16 1.088, H17 1.088
C2: C1 1.496, O3 1.198, O4 1.366
O3: C2 1.198
O4: C2 1.366, C5 1.387
C5: O4 1.387, O6 1.414, C7 1.449, H18 1.082
O6: C5 1.414, C7 1.430
C7: C5 1.449, O6 1.430, O8 1.369, H19 1.084
O8: C7 1.369, C9 1.377
C9: O8 1.377, C10 1.391, C14 1.390
C10: C9 1.391, C11 1.387, H20 1.079
C11: C10 1.387, C12 1.393, H21 1.081
C12: C11 1.393, C13 1.388, H22 1.080
C13: C12 1.388, C14 1.393, H23 1.080
C14: C9 1.390, C13 1.393, H24 1.080

atom  x (Å)   y (Å)   z (Å)
C1    -0.519  3.161   3.226
C2    -0.691  3.234   1.742
O3    -0.645  4.221   1.064
O4    -0.921  1.989   1.229
C5    -1.086  1.960   -0.148
O6    0.079   1.708   -0.908
C7    -0.905  0.677   -0.796
O8    -0.606  -0.402  -0.009
C9    0.095   -1.414  -0.627
C10   0.048   -2.657  -0.005
C11   0.743   -3.721  -0.561
C12   1.475   -3.551  -1.734
C13   1.515   -2.303  -2.340
C14   0.832   -1.221  -1.790
H15   -0.265  4.143   3.607
H16   0.260   2.442   3.469
H17   -1.445  2.811   3.678
H18   -1.737  2.734   -0.532
H19   -1.400  0.429   -1.728
H20   -0.531  -2.767  0.899
H21   0.707   -4.688  -0.079
H22   2.012   -4.383  -2.164
H23   2.090   -2.158  -3.243
H24   0.898   -0.244  -2.246

C[S@](=O)NC(=O)NC(F)(F)F:

Bonds of each atom but hydrogen, with their lengths:
C1: S2 1.795, H12 1.087, H13 1.088, H14 1.087
S2: C1 1.795, O3 1.462, N4 1.710
O3: S2 1.462
N4: S2 1.710, C5 1.380, H15 1.011
C5: N4 1.380, O6 1.205, N7 1.398
O6: C5 1.205
N7: C5 1.398, C8 1.402, H16 1.007
C8: N7 1.402, F9 1.327, F10 1.340, F11 1.338
F9: C8 1.327
F10: C8 1.340
F11: C8 1.338

atom  x (Å)   y (Å)   z (Å)
C1    -1.210  2.222   -1.087
S2    0.221   2.119   -0.009
O3    1.366   2.498   -0.836
N4    0.125   0.414   0.086
C5    0.855   -0.191  1.089
O6    1.371   0.400   2.003
N7    0.968   -1.581  0.986
C8    0.054   -2.423  0.337
F9    0.405   -3.683  0.558
F10   0.038   -2.213  -0.986
F11   -1.210  -2.272  0.750
H12   -1.322  3.274   -1.335
H13   -1.010  1.653   -1.993
H14   -2.090  1.852   -0.567
H15   0.027   -0.081  -0.790
H16   1.412   -1.990  1.792

CC(=O)CCC(=O)SCOC(C)=O:

Bonds of each atom but hydrogen, with their lengths:
C1: C2 1.503, H14 1.090, H15 1.084, H16 1.091
C2: C1 1.503, O3 1.210, C4 1.518
O3: C2 1.210
C4: C2 1.518, C5 1.516, H17 1.092, H18 1.089
C5: C4 1.516, C6 1.513, H19 1.091, H20 1.089
C6: C5 1.513, O7 1.205, S8 1.783
O7: C6 1.205
S8: C6 1.783, C9 1.799
C9: S8 1.799, O10 1.420, H21 1.084, H22 1.085
O10: C9 1.420, C11 1.355
C11: O10 1.355, C12 1.497, O13 1.202
C12: C11 1.497, H23 1.085, H24 1.089, H25 1.086
O13: C11 1.202

atom  x (Å)   y (Å)   z (Å)
C1    -0.150  2.761   2.909
C2    0.072   1.318   2.552
O3    -0.840  0.534   2.420
C4    1.515   0.882   2.376
C5    1.625   -0.354  1.505
C6    1.212   -0.048  0.082
O7    0.920   1.056   -0.304
S8    1.221   -1.491  -0.965
C9    0.629   -0.731  -2.484
O10   -0.788  -0.723  -2.576
C11   -1.344  -1.923  -2.870
C12   -2.838  -1.832  -2.868
O13   -0.693  -2.911  -3.081
H14   0.503   3.057   3.730
H15   -1.189  2.928   3.171
H16   0.115   3.373   2.045
H17   1.912   0.676   3.372
H18   2.094   1.707   1.964
H19   2.645   -0.741  1.486
H20   0.981   -1.149  1.879
H21   0.933   0.310   -2.480
H22   1.062   -1.289  -3.308
H23   -3.254  -2.732  -3.308
H24   -3.179  -1.737  -1.838
H25   -3.164  -0.949  -3.410

C#CCC(=O)/C(C#N)=C\C=C:

Bonds of each atom but hydrogen, with their lengths:
C1: C2 1.204, H12 1.062
C2: C1 1.204, C3 1.460
C3: C2 1.460, C4 1.523, H13 1.087, H14 1.093
C4: C3 1.523, O5 1.210, C6 1.496
O5: C4 1.210
C6: C4 1.496, C7 1.434, C9 1.355
C7: C6 1.434, N8 1.159
N8: C7 1.159
C9: C6 1.355, C10 1.445, H15 1.085
C10: C9 1.445, C11 1.341, H16 1.078
C11: C10 1.341, H17 1.083, H18 1.080

C6=C9 Z: C4 and C10 on the same side

atom  x (Å)   y (Å)   z (Å)
C1    -2.072  -2.771  0.390
C2    -0.936  -2.506  0.688
C3    0.439   -2.140  1.016
C4    0.849   -0.872  0.279
O5    1.745   -0.886  -0.534
C6    0.092   0.376   0.606
C7    -0.654  0.388   1.831
N8    -1.228  0.392   2.838
C9    0.062   1.487   -0.169
C10   0.714   1.690   -1.443
C11   0.580   2.858   -2.088
H12   -3.075  -3.015  0.141
H13   1.132   -2.924  0.721
H14   0.527   -1.978  2.093
H15   -0.536  2.317   0.194
H16   1.312   0.892   -1.852
H17   -0.007  3.666   -1.670
H18   1.055   3.030   -3.042